## Proton affinities of CC(C#N)C1CC1, computed (gas phase, 298.15 K, ±1.8 kJ/mol)

{"ion_formed": "CC(C#[NH+])C1CC1", "atom": "N", "proton_affinity_kj_per_mol": 811}